# Conformers, computed (isolated molecules, atoms numbered as in the SMILES, hydrogens last, ±0.004 eV)

## C[C@@H]1C[C@@H](C(=O)O)[C@@H]2CNCC[C@@H]2CS[C@@H]1C[N+](=O)[O-]

conformer: shape, relative energy (eV)
- 1: C3-C4-C5-O6 98°; C4-C5-O7-H28 177°; S15-C16-C17-N18 -180°; C16-C17-N18-O19 118°; C4 on C8 equatorial; C14 on C13 axial, 0.000
- 2: C3-C4-C5-O6 -107°; C4-C5-O7-H28 -177°; S15-C16-C17-N18 -180°; C16-C17-N18-O19 -62°; C4 on C8 equatorial; C14 on C13 axial, 0.049
- 3: C3-C4-C5-O6 109°; C4-C5-O7-H28 178°; S15-C16-C17-N18 65°; C16-C17-N18-O19 37°; C4 on C8 axial; C14 on C13 equatorial, 0.059
- 4: C3-C4-C5-O6 -80°; C4-C5-O7-H28 -175°; S15-C16-C17-N18 172°; C16-C17-N18-O19 113°; C4 on C8 axial; C14 on C13 equatorial, 0.122

## C[C@@H]1C[C@@H](C(=O)O)[C@@H]2CNCC[C@@H]2CS[C@H]1C[N+](=O)[O-]

- 1: C3-C4-C5-O6 95°; C4-C5-O7-H28 176°; S15-C16-C17-N18 -154°; C16-C17-N18-O19 37°; C4 on C8 axial; C14 on C13 equatorial, 0.000
- 2: C3-C4-C5-O6 59°; C4-C5-O7-H28 -179°; S15-C16-C17-N18 -67°; C16-C17-N18-O19 137°; C4 on C8 equatorial; C14 on C13 axial, 0.002
- 3: C3-C4-C5-O6 94°; C4-C5-O7-H28 177°; S15-C16-C17-N18 -64°; C16-C17-N18-O19 128°; C4 on C8 axial; C14 on C13 equatorial, 0.007
- 4: C3-C4-C5-O6 11°; C4-C5-O7-H28 -25°; S15-C16-C17-N18 64°; C16-C17-N18-O19 70°; C4 on C8 axial; C14 on C13 equatorial; hydrogen bond O7-H···N10 1.74 Å, 0.012
- 5: C3-C4-C5-O6 68°; C4-C5-O7-H28 177°; S15-C16-C17-N18 65°; C16-C17-N18-O19 68°; C4 on C8 axial; C14 on C13 equatorial, 0.026

## C[C@@H]1C[C@@H](C(=O)O)[C@H]2CNCC[C@H]2CS[C@@H]1C[N+](=O)[O-]

- 1: C3-C4-C5-O6 26°; C4-C5-O7-H28 -177°; S15-C16-C17-N18 179°; C16-C17-N18-O19 -60°; C4 on C8 equatorial; C14 on C13 axial, 0.000
- 2: C3-C4-C5-O6 23°; C4-C5-O7-H28 -177°; S15-C16-C17-N18 69°; C16-C17-N18-O19 -135°; C4 on C8 equatorial; C14 on C13 axial, 0.021
- 3: C3-C4-C5-O6 27°; C4-C5-O7-H28 4°; S15-C16-C17-N18 179°; C16-C17-N18-O19 120°; C4 on C8 equatorial; C14 on C13 axial, 0.212
- 4: C3-C4-C5-O6 24°; C4-C5-O7-H28 -178°; S15-C16-C17-N18 178°; C16-C17-N18-O19 -57°, 0.213
- 5: C3-C4-C5-O6 24°; C4-C5-O7-H28 3°; S15-C16-C17-N18 68°; C16-C17-N18-O19 47°; C4 on C8 equatorial; C14 on C13 axial, 0.227

## C[C@@H]1C[C@@H](C(=O)O)[C@H]2CNCC[C@H]2CS[C@H]1C[N+](=O)[O-]

- 1: C3-C4-C5-O6 12°; C4-C5-O7-H28 -180°; S15-C16-C17-N18 -68°; C16-C17-N18-O19 138°; C4 on C8 axial; C14 on C13 equatorial, 0.000
- 2: C3-C4-C5-O6 -162°; C4-C5-O7-H28 179°; S15-C16-C17-N18 -68°; C16-C17-N18-O19 137°; C4 on C8 axial; C14 on C13 equatorial, 0.069
- 3: C3-C4-C5-O6 12°; C4-C5-O7-H28 -180°; S15-C16-C17-N18 77°; C16-C17-N18-O19 117°; C4 on C8 axial; C14 on C13 equatorial, 0.081
- 4: C3-C4-C5-O6 -114°; C4-C5-O7-H28 -179°; S15-C16-C17-N18 -61°; C16-C17-N18-O19 141°; C4 on C8 equatorial; C14 on C13 axial, 0.159
- 5: C3-C4-C5-O6 15°; C4-C5-O7-H28 -179°; S15-C16-C17-N18 -160°; C16-C17-N18-O19 48°, 0.180